Computed electron affinities of radicals (isolated molecules, 298.15 K, machine-learned potential, ±2 kJ/mol)

| radical | anion | electron affinity (kJ/mol) |
| --- | --- | --- |
| C#C[C](O)C(=O)OCC | C#C[C-](O)C(=O)OCC | 152.4 |
| C#C[C](O)C(=O)OC | C#C[C-](O)C(=O)OC | 153.0 |
| C#C[C](O)C(=O)OCN | C#C[C-](O)C(=O)OCN | 158.0 |
| [O]CC(Cl)C1CO1 | [O-]CC(Cl)C1CO1 | 240.4 |
| [O]CC(Cl)Cl | [O-]CC(Cl)Cl | 249.3 |
| C#CC([O])C(=O)OC | C#CC([O-])C(=O)OC | 260.7 |
| C#CC([O])C(=O)OCC | C#CC([O-])C(=O)OCC | 266.1 |
| C#CC([O])C(=O)OCN | C#CC([O-])C(=O)OCN | 292.2 |
| [C]#CC(O)C(=O)OCC | [C-]#CC(O)C(=O)OCC | 329.8 |
| [C]#CC(O)C(=O)OC | [C-]#CC(O)C(=O)OC | 330.3 |
| [C]#CC(O)C(=O)OCN | [C-]#CC(O)C(=O)OCN | 332.1 |